Bond strengths (calculated, gas phase, 298.15 K, machine-learned potential, ±0.02 eV)

CC(=O)NC1CCC(=O)C(S)C1

bond  radicals formed                   bond dissociation enthalpy (eV)
C-C   [CH3] + O=[C]NC1CCC(=O)C(S)C1     3.854
C-N   C[C]=O + [NH]C1CCC(=O)C(S)C1      4.184
C-N   CC([NH])=O + O=C1CC[CH]CC1S       4.162
C-S   CC(=O)NC1C[CH]C(=O)CC1 + [SH]     2.859
C-H   [CH2]C(=O)NC1CCC(=O)C(S)C1 + [H]  4.270
N-H   CC(=O)[N]C1CCC(=O)C(S)C1 + [H]    4.658
C-H   CC(=O)N[C]1CCC(=O)C(S)C1 + [H]    4.125
C-H   CC(=O)NC1[CH]CC(=O)C(S)C1 + [H]   4.322
C-H   CC(=O)NC1C[CH]C(=O)C(S)C1 + [H]   3.948
C-H   CC(=O)NC1CCC(=O)[C](S)C1 + [H]    3.456
S-H   CC(=O)NC1CCC(=O)C([S])C1 + [H]    3.821
C-H   CC(=O)NC1[CH]C(S)C(=O)CC1 + [H]   4.275

CC(=O)NC1CCC(=O)C([N+](=O)[O-])C1

bond  radicals formed                              bond dissociation enthalpy (eV)
C-C   [CH3] + O=[C]NC1CCC(=O)C([N+](=O)[O-])C1     3.876
C-N   C[C]=O + [NH]C1CCC(=O)C([N+](=O)[O-])C1      4.176
C-N   CC([NH])=O + O=C1CC[CH]CC1[N+](=O)[O-]       4.149
C-H   [CH2]C(=O)NC1CCC(=O)C([N+](=O)[O-])C1 + [H]  4.273
N-H   CC(=O)[N]C1CCC(=O)C([N+](=O)[O-])C1 + [H]    4.649
C-H   CC(=O)N[C]1CCC(=O)C([N+](=O)[O-])C1 + [H]    4.120
C-H   CC(=O)NC1[CH]CC(=O)C([N+](=O)[O-])C1 + [H]   4.327
C-H   CC(=O)NC1C[CH]C(=O)C([N+](=O)[O-])C1 + [H]   3.940
C-H   CC(=O)NC1CCC(=O)[C]([N+](=O)[O-])C1 + [H]    4.083
C-H   CC(=O)NC1[CH]C([N+](=O)[O-])C(=O)CC1 + [H]   4.365
C-N   CC(=O)NC1C[CH]C(=O)CC1 + O=[N+][O-]          2.156

CC(=O)NC1CCC(=O)C(c2ccccc2)C1

bond  radicals formed                          bond dissociation enthalpy (eV)
C-C   [CH3] + O=[C]NC1CCC(=O)C(c2ccccc2)C1     3.862
C-N   C[C]=O + [NH]C1CCC(=O)C(c2ccccc2)C1      4.254
C-N   CC([NH])=O + O=C1CC[CH]CC1c1ccccc1       4.214
C-C   CC(=O)NC1C[CH]C(=O)CC1 + [c]1ccccc1      4.081
C-H   [CH2]C(=O)NC1CCC(=O)C(c2ccccc2)C1 + [H]  4.266
N-H   CC(=O)[N]C1CCC(=O)C(c2ccccc2)C1 + [H]    4.676
C-H   CC(=O)N[C]1CCC(=O)C(c2ccccc2)C1 + [H]    4.111
C-H   CC(=O)NC1[CH]CC(=O)C(c2ccccc2)C1 + [H]   4.309
C-H   CC(=O)NC1C[CH]C(=O)C(c2ccccc2)C1 + [H]   4.034
C-H   CC(=O)NC1CCC(=O)[C](c2ccccc2)C1 + [H]    3.672
C-H   CC(=O)NC1CCC(=O)C(c2[c]cccc2)C1 + [H]    4.907
C-H   CC(=O)NC1CCC(=O)C(c2c[c]ccc2)C1 + [H]    4.883
C-H   CC(=O)NC1CCC(=O)C(c2cc[c]cc2)C1 + [H]    4.893
C-H   CC(=O)NC1[CH]C(c2ccccc2)C(=O)CC1 + [H]   4.322

CC(=O)NC1CCC(=O)CC1

bond  radicals formed                bond dissociation enthalpy (eV)
C-C   [CH3] + O=[C]NC1CCC(=O)CC1     3.841
C-N   C[C]=O + [NH]C1CCC(=O)CC1      4.200
C-N   CC([NH])=O + O=C1CC[CH]CC1     4.175
C-H   [CH2]C(=O)NC1CCC(=O)CC1 + [H]  4.270
N-H   CC(=O)[N]C1CCC(=O)CC1 + [H]    4.659
C-H   CC(=O)N[C]1CCC(=O)CC1 + [H]    4.138
C-H   CC(=O)NC1[CH]CC(=O)CC1 + [H]   4.298
C-H   CC(=O)NC1C[CH]C(=O)CC1 + [H]   3.975

CC(=O)NC1CCCCC1=O

bond  radicals formed              bond dissociation enthalpy (eV)
C-C   [CH3] + O=[C]NC1CCCCC1=O     3.859
C-N   C[C]=O + [NH]C1CCCCC1=O      4.279
C-N   CC([NH])=O + O=C1[CH]CCCC1   3.932
C-H   [CH2]C(=O)NC1CCCCC1=O + [H]  4.265
N-H   CC(=O)[N]C1CCCCC1=O + [H]    4.741
C-H   CC(=O)N[C]1CCCCC1=O + [H]    3.534
C-H   CC(=O)NC1[CH]CCCC1=O + [H]   4.353
C-H   CC(=O)NC1C[CH]CCC1=O + [H]   4.319
C-H   CC(=O)NC1CC[CH]CC1=O + [H]   4.292
C-H   CC(=O)NC1CCC[CH]C1=O + [H]   4.013

CC(=O)OC1CC(C#N)CCC1=O

bond  radicals formed                   bond dissociation enthalpy (eV)
C-C   [CH3] + N#CC1CCC(=O)C(O[C]=O)C1   4.166
C-O   C[C]=O + N#CC1CCC(=O)C([O])C1     4.382
C-O   CC([O])=O + N#CC1C[CH]C(=O)CC1    3.495
C-C   CC(=O)OC1C[CH]CCC1=O + [C]#N      5.135
C-H   [CH2]C(=O)OC1CC(C#N)CCC1=O + [H]  4.283
C-H   CC(=O)O[C]1CC(C#N)CCC1=O + [H]    3.914
C-H   CC(=O)OC1[CH]C(C#N)CCC1=O + [H]   4.387
C-H   CC(=O)OC1C[C](C#N)CCC1=O + [H]    3.949
C-H   CC(=O)OC1CC(C#N)[CH]CC1=O + [H]   4.352
C-H   CC(=O)OC1CC(C#N)C[CH]C1=O + [H]   4.073

CC(=O)OC1CC(C(=O)O)CCC1=O

bond  radicals formed                      bond dissociation enthalpy (eV)
C-C   [CH3] + O=[C]OC1CC(C(=O)O)CCC1=O     4.146
C-O   C[C]=O + [O]C1CC(C(=O)O)CCC1=O       4.272
C-O   CC([O])=O + O=C1[CH]CC(C(=O)O)CC1    3.482
C-C   CC(=O)OC1C[CH]CCC1=O + O=[C]O        3.945
C-O   CC(=O)OC1CC([C]=O)CCC1=O + [OH]      4.745
C-H   [CH2]C(=O)OC1CC(C(=O)O)CCC1=O + [H]  4.285
C-H   CC(=O)O[C]1CC(C(=O)O)CCC1=O + [H]    3.896
C-H   CC(=O)OC1[CH]C(C(=O)O)CCC1=O + [H]   4.357
C-H   CC(=O)OC1C[C](C(=O)O)CCC1=O + [H]    3.970
O-H   CC(=O)OC1CC(C([O])=O)CCC1=O + [H]    4.763
C-H   CC(=O)OC1CC(C(=O)O)[CH]CC1=O + [H]   4.319
C-H   CC(=O)OC1CC(C(=O)O)C[CH]C1=O + [H]   4.043

CC(=O)OC1CC(C(C)=O)CCC1=O

bond  radicals formed                        bond dissociation enthalpy (eV)
C-C   [CH3] + CC(=O)C1CCC(=O)C(O[C]=O)C1     4.136
C-O   C[C]=O + CC(=O)C1CCC(=O)C([O])C1       4.215
C-O   CC([O])=O + CC(=O)C1C[CH]C(=O)CC1      3.539
C-C   CC(=O)OC1C[CH]CCC1=O + C[C]=O          3.534
C-C   CC(=O)OC1CC([C]=O)CCC1=O + [CH3]       3.658
C-H   [CH2]C(=O)OC1CC(C(C)=O)CCC1=O + [H]    4.305
C-H   CC(=O)O[C]1CC(C(C)=O)CCC1=O + [H]      3.896
C-H   CC(=O)OC1[CH]C(C(C)=O)CCC1=O + [H]     4.304
C-H   CC(=O)OC1C[C](C(C)=O)CCC1=O + [H]      3.887
C-H   [CH2]C(=O)C1CCC(=O)C(OC(C)=O)C1 + [H]  4.163
C-H   CC(=O)OC1CC(C(C)=O)[CH]CC1=O + [H]     4.268
C-H   CC(=O)OC1CC(C(C)=O)C[CH]C1=O + [H]     4.009